**Computed tautomeric equilibria (gas phase, 298.15 K, ±0.03 eV)**

tautomer A: tautomer B, ΔH (A to B) (eV), ΔG (A to B) (eV)
- CC(=O)Oc1ccc2ccc(C)cc2n1: C=C(O)Oc1ccc2ccc(C)cc2n1, 0.843, 0.890
- CC(=O)Oc1ccc2ccc(C3CC3)cc2n1: C=C(O)Oc1ccc2ccc(C3CC3)cc2n1, 0.875, 0.917
- CC(=O)Oc1ccc2ccc(C=O)nc2c1: C=C(O)Oc1ccc2ccc(C=O)nc2c1, 1.069, 1.089